**Bonds broken and formed, computed (isolated molecules, 298.15 K, bond dissociation enthalpies in kJ/mol, machine-learned potential, ±2 kJ/mol)**

NN1CCOC(S)C1 + methane (C) → methylamine (CN) + SC1CNCCO1; broken N-N in NN1CCOC(S)C1 267, C-H in methane (C) 438; formed N-C in methylamine (CN) 352, N-H in SC1CNCCO1 401; ΔH 705 - 753 = -48 kJ/mol